# Bond strengths (calculated, gas phase, 298.15 K, some bonds left out, ±2 kJ/mol)

## NN1CCC(C(F)(F)F)C1

{"bond": "C-F", "radicals_formed": "NN1CCC([C](F)F)C1 + fluorine atom, [F]", "bond_dissociation_enthalpy_kj_per_mol": 536}
{"bond": "C-C", "radicals_formed": "NN1C[CH]CC1 + F[C](F)F", "bond_dissociation_enthalpy_kj_per_mol": 415}
{"bond": "C-H", "radicals_formed": "NN1CC[C](C(F)(F)F)C1 + hydrogen atom, [H]", "bond_dissociation_enthalpy_kj_per_mol": 415}
{"bond": "C-H", "radicals_formed": "NN1C[CH]C(C(F)(F)F)C1 + hydrogen atom, [H]", "bond_dissociation_enthalpy_kj_per_mol": 414}
{"bond": "C-H", "radicals_formed": "NN1[CH]CC(C(F)(F)F)C1 + hydrogen atom, [H]", "bond_dissociation_enthalpy_kj_per_mol": 388}
{"bond": "C-H", "radicals_formed": "NN1[CH]C(C(F)(F)F)CC1 + hydrogen atom, [H]", "bond_dissociation_enthalpy_kj_per_mol": 382}
{"bond": "N-H", "radicals_formed": "[NH]N1CCC(C(F)(F)F)C1 + hydrogen atom, [H]", "bond_dissociation_enthalpy_kj_per_mol": 343}
{"bond": "N-N", "radicals_formed": "amino radical, [NH2] + FC(F)(F)C1CC[N]C1", "bond_dissociation_enthalpy_kj_per_mol": 257}

## CC(=O)Nc1ccc([N+](=O)[O-])o1

{"bond": "C-H", "radicals_formed": "CC(=O)Nc1[c]cc([N+](=O)[O-])o1 + hydrogen atom, [H]", "bond_dissociation_enthalpy_kj_per_mol": 511}
{"bond": "C-H", "radicals_formed": "CC(=O)Nc1c[c]c([N+](=O)[O-])o1 + hydrogen atom, [H]", "bond_dissociation_enthalpy_kj_per_mol": 510}
{"bond": "C-N", "radicals_formed": "CC([NH])=O + O=[N+]([O-])c1cc[c]o1", "bond_dissociation_enthalpy_kj_per_mol": 500}
{"bond": "C-H", "radicals_formed": "[CH2]C(=O)Nc1ccc([N+](=O)[O-])o1 + hydrogen atom, [H]", "bond_dissociation_enthalpy_kj_per_mol": 409}
{"bond": "C-C", "radicals_formed": "methyl radical, [CH3] + O=[C]Nc1ccc([N+](=O)[O-])o1", "bond_dissociation_enthalpy_kj_per_mol": 380}
{"bond": "N-H", "radicals_formed": "CC(=O)[N]c1ccc([N+](=O)[O-])o1 + hydrogen atom, [H]", "bond_dissociation_enthalpy_kj_per_mol": 372}
{"bond": "C-N", "radicals_formed": "CC(=O)Nc1cc[c]o1 + O=[N+][O-]", "bond_dissociation_enthalpy_kj_per_mol": 325}
{"bond": "C-N", "radicals_formed": "acetyl radical, C[C]=O + [NH]c1ccc([N+](=O)[O-])o1", "bond_dissociation_enthalpy_kj_per_mol": 305}

## CC(=O)OOC(=O)CC(C)(C)C

{"bond": "C-H", "radicals_formed": "[CH2]C(C)(C)CC(=O)OOC(C)=O + hydrogen atom, [H]", "bond_dissociation_enthalpy_kj_per_mol": 430}
{"bond": "C-H", "radicals_formed": "[CH2]C(=O)OOC(=O)CC(C)(C)C + hydrogen atom, [H]", "bond_dissociation_enthalpy_kj_per_mol": 416}
{"bond": "C-H", "radicals_formed": "CC(=O)OOC(=O)[CH]C(C)(C)C + hydrogen atom, [H]", "bond_dissociation_enthalpy_kj_per_mol": 402}
{"bond": "C-O", "radicals_formed": "acetyl radical, C[C]=O + CC(C)(C)CC(=O)O[O]", "bond_dissociation_enthalpy_kj_per_mol": 363}
{"bond": "C-C", "radicals_formed": "C[C](C)CC(=O)OOC(C)=O + methyl radical, [CH3]", "bond_dissociation_enthalpy_kj_per_mol": 363}
{"bond": "C-O", "radicals_formed": "CC(=O)O[O] + CC(C)(C)C[C]=O", "bond_dissociation_enthalpy_kj_per_mol": 360}
{"bond": "C-C", "radicals_formed": "[CH2]C(=O)OOC(C)=O + tert-butyl radical, C[C](C)C", "bond_dissociation_enthalpy_kj_per_mol": 355}
{"bond": "O-O", "radicals_formed": "CC([O])=O + CC(C)(C)CC([O])=O", "bond_dissociation_enthalpy_kj_per_mol": 148}

## CN(C)N1CCC(Cc2ccccc2)C1

{"bond": "C-H", "radicals_formed": "CN(C)N1CCC(Cc2cc[c]cc2)C1 + hydrogen atom, [H]", "bond_dissociation_enthalpy_kj_per_mol": 472}
{"bond": "C-H", "radicals_formed": "CN(C)N1CCC(Cc2c[c]ccc2)C1 + hydrogen atom, [H]", "bond_dissociation_enthalpy_kj_per_mol": 470}
{"bond": "C-H", "radicals_formed": "CN(C)N1CCC(Cc2[c]cccc2)C1 + hydrogen atom, [H]", "bond_dissociation_enthalpy_kj_per_mol": 470}
{"bond": "C-C", "radicals_formed": "[CH2]C1CCN(N(C)C)C1 + phenyl radical, [c]1ccccc1", "bond_dissociation_enthalpy_kj_per_mol": 434}
{"bond": "C-H", "radicals_formed": "CN(C)N1C[CH]C(Cc2ccccc2)C1 + hydrogen atom, [H]", "bond_dissociation_enthalpy_kj_per_mol": 409}
{"bond": "C-H", "radicals_formed": "CN(C)N1CC[C](Cc2ccccc2)C1 + hydrogen atom, [H]", "bond_dissociation_enthalpy_kj_per_mol": 405}
{"bond": "C-H", "radicals_formed": "[CH2]N(C)N1CCC(Cc2ccccc2)C1 + hydrogen atom, [H]", "bond_dissociation_enthalpy_kj_per_mol": 389}
{"bond": "C-H", "radicals_formed": "CN(C)N1[CH]C(Cc2ccccc2)CC1 + hydrogen atom, [H]", "bond_dissociation_enthalpy_kj_per_mol": 379}
{"bond": "C-H", "radicals_formed": "CN(C)N1[CH]CC(Cc2ccccc2)C1 + hydrogen atom, [H]", "bond_dissociation_enthalpy_kj_per_mol": 379}
{"bond": "C-H", "radicals_formed": "CN(C)N1CCC([CH]c2ccccc2)C1 + hydrogen atom, [H]", "bond_dissociation_enthalpy_kj_per_mol": 377}
{"bond": "C-C", "radicals_formed": "CN(C)N1C[CH]CC1 + benzyl radical, [CH2]c1ccccc1", "bond_dissociation_enthalpy_kj_per_mol": 318}
{"bond": "C-N", "radicals_formed": "methyl radical, [CH3] + C[N]N1CCC(Cc2ccccc2)C1", "bond_dissociation_enthalpy_kj_per_mol": 262}
{"bond": "N-N", "radicals_formed": "C[N]C + c1ccc(CC2CC[N]C2)cc1", "bond_dissociation_enthalpy_kj_per_mol": 228}

## CSc1cccc2cc(-c3ccccc3)[nH]c12

{"bond": "C-C", "radicals_formed": "CSc1cccc2c[c][nH]c12 + phenyl radical, [c]1ccccc1", "bond_dissociation_enthalpy_kj_per_mol": 529}
{"bond": "C-H", "radicals_formed": "CSc1cccc2[c]c(-c3ccccc3)[nH]c12 + hydrogen atom, [H]", "bond_dissociation_enthalpy_kj_per_mol": 499}
{"bond": "C-H", "radicals_formed": "CSc1[c]ccc2cc(-c3ccccc3)[nH]c12 + hydrogen atom, [H]", "bond_dissociation_enthalpy_kj_per_mol": 476}
{"bond": "C-H", "radicals_formed": "CSc1cc[c]c2cc(-c3ccccc3)[nH]c12 + hydrogen atom, [H]", "bond_dissociation_enthalpy_kj_per_mol": 474}
{"bond": "C-H", "radicals_formed": "CSc1cccc2cc(-c3cc[c]cc3)[nH]c12 + hydrogen atom, [H]", "bond_dissociation_enthalpy_kj_per_mol": 473}
{"bond": "C-H", "radicals_formed": "CSc1c[c]cc2cc(-c3ccccc3)[nH]c12 + hydrogen atom, [H]", "bond_dissociation_enthalpy_kj_per_mol": 472}
{"bond": "C-H", "radicals_formed": "CSc1cccc2cc(-c3c[c]ccc3)[nH]c12 + hydrogen atom, [H]", "bond_dissociation_enthalpy_kj_per_mol": 472}
{"bond": "C-H", "radicals_formed": "CSc1cccc2cc(-c3[c]cccc3)[nH]c12 + hydrogen atom, [H]", "bond_dissociation_enthalpy_kj_per_mol": 468}
{"bond": "C-H", "radicals_formed": "[CH2]Sc1cccc2cc(-c3ccccc3)[nH]c12 + hydrogen atom, [H]", "bond_dissociation_enthalpy_kj_per_mol": 395}
{"bond": "N-H", "radicals_formed": "CSc1cccc2c1[N]C(c1ccccc1)=C2 + hydrogen atom, [H]", "bond_dissociation_enthalpy_kj_per_mol": 380}
{"bond": "C-S", "radicals_formed": "C[S] + [c]1cccc2cc(-c3ccccc3)[nH]c12", "bond_dissociation_enthalpy_kj_per_mol": 372}
{"bond": "C-S", "radicals_formed": "methyl radical, [CH3] + [S]c1cccc2cc(-c3ccccc3)[nH]c12", "bond_dissociation_enthalpy_kj_per_mol": 264}

## Sc1cc(Br)n[nH]1

{"bond": "C-H", "radicals_formed": "Sc1[c]c(Br)n[nH]1 + hydrogen atom, [H]", "bond_dissociation_enthalpy_kj_per_mol": 512}
{"bond": "N-H", "radicals_formed": "SC1=CC(Br)=N[N]1 + hydrogen atom, [H]", "bond_dissociation_enthalpy_kj_per_mol": 407}
{"bond": "C-S", "radicals_formed": "sulfanyl radical, [SH] + Brc1c[c][nH]n1", "bond_dissociation_enthalpy_kj_per_mol": 394}
{"bond": "C-Br", "radicals_formed": "Sc1c[c]n[nH]1 + bromine atom, [Br]", "bond_dissociation_enthalpy_kj_per_mol": 353}
{"bond": "S-H", "radicals_formed": "[S]c1cc(Br)n[nH]1 + hydrogen atom, [H]", "bond_dissociation_enthalpy_kj_per_mol": 321}

## CC(=O)NC1CCCC(CN)C1

{"bond": "N-H", "radicals_formed": "CC(=O)[N]C1CCCC(CN)C1 + hydrogen atom, [H]", "bond_dissociation_enthalpy_kj_per_mol": 449}
{"bond": "C-H", "radicals_formed": "CC(=O)NC1[CH]CCC(CN)C1 + hydrogen atom, [H]", "bond_dissociation_enthalpy_kj_per_mol": 416}
{"bond": "C-H", "radicals_formed": "CC(=O)NC1CC[CH]C(CN)C1 + hydrogen atom, [H]", "bond_dissociation_enthalpy_kj_per_mol": 416}
{"bond": "C-H", "radicals_formed": "CC(=O)NC1[CH]C(CN)CCC1 + hydrogen atom, [H]", "bond_dissociation_enthalpy_kj_per_mol": 416}
{"bond": "N-H", "radicals_formed": "CC(=O)NC1CCCC(C[NH])C1 + hydrogen atom, [H]", "bond_dissociation_enthalpy_kj_per_mol": 415}
{"bond": "C-H", "radicals_formed": "CC(=O)NC1C[CH]CC(CN)C1 + hydrogen atom, [H]", "bond_dissociation_enthalpy_kj_per_mol": 414}
{"bond": "C-H", "radicals_formed": "[CH2]C(=O)NC1CCCC(CN)C1 + hydrogen atom, [H]", "bond_dissociation_enthalpy_kj_per_mol": 413}
{"bond": "C-H", "radicals_formed": "CC(=O)NC1CCC[C](CN)C1 + hydrogen atom, [H]", "bond_dissociation_enthalpy_kj_per_mol": 408}
{"bond": "C-N", "radicals_formed": "acetyl radical, C[C]=O + [NH]C1CCCC(CN)C1", "bond_dissociation_enthalpy_kj_per_mol": 406}
{"bond": "C-N", "radicals_formed": "CC([NH])=O + NCC1C[CH]CCC1", "bond_dissociation_enthalpy_kj_per_mol": 405}
{"bond": "C-H", "radicals_formed": "CC(=O)N[C]1CCCC(CN)C1 + hydrogen atom, [H]", "bond_dissociation_enthalpy_kj_per_mol": 398}
{"bond": "C-H", "radicals_formed": "CC(=O)NC1CCCC([CH]N)C1 + hydrogen atom, [H]", "bond_dissociation_enthalpy_kj_per_mol": 386}
{"bond": "C-C", "radicals_formed": "methyl radical, [CH3] + NCC1CCCC(N[C]=O)C1", "bond_dissociation_enthalpy_kj_per_mol": 367}
{"bond": "C-N", "radicals_formed": "[CH2]C1CCCC(NC(C)=O)C1 + amino radical, [NH2]", "bond_dissociation_enthalpy_kj_per_mol": 359}
{"bond": "C-C", "radicals_formed": "CC(=O)NC1C[CH]CCC1 + [CH2]N", "bond_dissociation_enthalpy_kj_per_mol": 342}

## Clc1ccc(-c2ccc(Cl)o2)cc1

{"bond": "C-C", "radicals_formed": "Clc1cc[c]cc1 + Clc1cc[c]o1", "bond_dissociation_enthalpy_kj_per_mol": 540}
{"bond": "C-H", "radicals_formed": "Clc1ccc(-c2c[c]c(Cl)o2)cc1 + hydrogen atom, [H]", "bond_dissociation_enthalpy_kj_per_mol": 508}
{"bond": "C-H", "radicals_formed": "Clc1ccc(-c2[c]cc(Cl)o2)cc1 + hydrogen atom, [H]", "bond_dissociation_enthalpy_kj_per_mol": 501}
{"bond": "C-H", "radicals_formed": "Clc1[c]cc(-c2ccc(Cl)o2)cc1 + hydrogen atom, [H]", "bond_dissociation_enthalpy_kj_per_mol": 480}
{"bond": "C-H", "radicals_formed": "Clc1c[c]c(-c2ccc(Cl)o2)cc1 + hydrogen atom, [H]", "bond_dissociation_enthalpy_kj_per_mol": 478}
{"bond": "C-Cl", "radicals_formed": "Clc1ccc(-c2cc[c]o2)cc1 + chlorine atom, [Cl]", "bond_dissociation_enthalpy_kj_per_mol": 424}
{"bond": "C-Cl", "radicals_formed": "chlorine atom, [Cl] + Clc1ccc(-c2cc[c]cc2)o1", "bond_dissociation_enthalpy_kj_per_mol": 407}